## Conformers, computed (isolated molecules, atoms numbered as in the SMILES, hydrogens last, machine-learned potential, ±0.4 kJ/mol)

### CC(=O)[C@H]1C[C@H](c2ccccc2)C(=O)O1

conformer: shape | ΔE (kJ/mol)
1: C1-C2-C4-C5 -139°; C5-C6-C7-C8 102° | 0.00
2: C1-C2-C4-C5 -134°; C5-C6-C7-C8 -79° | 0.03
3: C1-C2-C4-C5 -98°; C5-C6-C7-C8 176° | 1.59
4: C1-C2-C4-C5 -137°; C5-C6-C7-C8 11° | 2.36

### CC(=O)[C@H]1C[C@H](c2ccccc2)OC1=O

1: C1-C2-C4-C5 171°; C5-C6-C7-C8 -81° | 0.00
2: C1-C2-C4-C5 171°; C5-C6-C7-C8 -107° | 2.58

### CC(=O)[C@H]1C[C@@H](c2ccccc2)OC1=O

1: C1-C2-C4-C5 169°; C5-C6-C7-C8 -98° | 0.00
2: C1-C2-C4-C5 -158°; C5-C6-C7-C8 114° | 2.60
3: C1-C2-C4-C5 -81°; C5-C6-C7-C8 -94° | 7.05
4: C1-C2-C4-C5 -81°; C5-C6-C7-C8 -87° | 7.10

### CC(=O)N[C@H]1C[C@@H](Br)C(=O)O1

1: C1-C2-N4-C5 -177°; C2-N4-C5-C6 81° | 0.00
2: C1-C2-N4-C5 -174°; C2-N4-C5-C6 75° | 0.18
3: C1-C2-N4-C5 174°; C2-N4-C5-C6 149° | 0.92
4: C1-C2-N4-C5 -14°; C2-N4-C5-C6 170° | 2.85
5: C1-C2-N4-C5 -13°; C2-N4-C5-C6 167° | 7.05

### CC(=O)N[C@H]1C[C@H](C#N)OC1=O

1: C1-C2-N4-C5 171°; C2-N4-C5-C6 71° | 0.00
2: C1-C2-N4-C5 -173°; C2-N4-C5-C6 -65° | 2.37
3: C1-C2-N4-C5 -170°; C2-N4-C5-C6 -68° | 3.85
4: C1-C2-N4-C5 169°; C2-N4-C5-C6 74° | 11.99
5: C1-C2-N4-C5 -14°; C2-N4-C5-C6 81° | 22.05

### CC(=O)N[C@H]1C[C@@H](C#N)OC1=O

1: C1-C2-N4-C5 172°; C2-N4-C5-C6 74° | 0.00
2: C1-C2-N4-C5 172°; C2-N4-C5-C6 73° | 8.47
3: C1-C2-N4-C5 -170°; C2-N4-C5-C6 -68° | 8.99
4: C1-C2-N4-C5 -17°; C2-N4-C5-C6 165° | 24.73
5: C1-C2-N4-C5 -14°; C2-N4-C5-C6 79° | 24.88